## Calculated reaction energies (gas phase, 298.15 K, machine-learned potential, ±0.7 kcal/mol)

reaction: type; heat of reaction (kcal/mol); Gibbs energy of reaction (kcal/mol)
Nc1ccnc(C=O)n1 + hydrogen ([H][H]) ⇌ Nc1ccnc(CO)n1: hydrogenation of the C=O bond; -22.4; -13.6
Nc1ccnc(C=O)n1 + methanol (CO) ⇌ COC(O)c1nccc(N)n1: addition of methanol to the carbonyl group; -14.3; -1.4
Nc1ccnc(C=O)n1 + chlorine (ClCl) ⇌ Nc1cc(Cl)nc(C=O)n1 + hydrogen chloride (Cl): chlorination of the aromatic ring; -29.7; -29.3
Nc1ccnc(C=O)n1 + hydrogen peroxide (OO) ⇌ Nc1ccnc(C(=O)O)n1 + water (O): oxidation of the C(=O)-H group with hydrogen peroxide; -87.6; -85.9
Nc1ccnc(CO)n1 ⇌ Nc1ccnc(C=O)n1 + hydrogen ([H][H]): loss of hydrogen from the alcohol; 22.4; 13.6
Nc1ccnc(CO)n1 + nitric acid (O[N+](=O)[O-]) ⇌ Nc1cc([N+](=O)[O-])nc(CO)n1 + water (O): nitration of the aromatic ring with nitric acid; -27.3; -26.3
Nc1ccnc(CO)n1 + nitric acid (O[N+](=O)[O-]) ⇌ Nc1nc(CO)ncc1[N+](=O)[O-] + water (O): nitration of the aromatic ring with nitric acid; -29.3; -27.8
Nc1ccnc(CO)n1 + chlorine (ClCl) ⇌ Nc1nc(CO)ncc1Cl + hydrogen chloride (Cl): chlorination of the aromatic ring; -28.6; -28.4
Nc1ccnc(Cc2ccccc2)n1 + nitric acid (O[N+](=O)[O-]) ⇌ Nc1ccnc(Cc2ccc([N+](=O)[O-])cc2)n1 + water (O): nitration of the aromatic ring with nitric acid; -31.6; -30.0
Nc1ccnc(Cc2ccccc2)n1 + chlorine (ClCl) ⇌ Nc1ccnc(Cc2ccccc2Cl)n1 + hydrogen chloride (Cl): chlorination of the aromatic ring; -29.6; -28.7
Nc1ccnc(Cc2ccccc2)n1 + nitric acid (O[N+](=O)[O-]) ⇌ Nc1cc([N+](=O)[O-])nc(Cc2ccccc2)n1 + water (O): nitration of the aromatic ring with nitric acid; -28.5; -26.9
Nc1ccnc(Cc2ccccc2)n1 + chlorine (ClCl) ⇌ Nc1ccnc(C(Cl)c2ccccc2)n1 + hydrogen chloride (Cl): chlorination of a saturated carbon; -26.9; -26.3
Nc1ccnc(F)n1 + chlorine (ClCl) ⇌ Nc1nc(F)ncc1Cl + hydrogen chloride (Cl): chlorination of the aromatic ring; -28.1; -27.9
Nc1ccnc(F)n1 + chlorine (ClCl) ⇌ Nc1cc(Cl)nc(F)n1 + hydrogen chloride (Cl): chlorination of the aromatic ring; -30.1; -29.7
Nc1ccnc(F)n1 + nitric acid (O[N+](=O)[O-]) ⇌ Nc1cc([N+](=O)[O-])nc(F)n1 + water (O): nitration of the aromatic ring with nitric acid; -26.2; -25.3
Nc1ccnc(F)n1 + nitric acid (O[N+](=O)[O-]) ⇌ Nc1nc(F)ncc1[N+](=O)[O-] + water (O): nitration of the aromatic ring with nitric acid; -29.3; -27.7
Nc1nccc(-c2ccccc2)n1 + chlorine (ClCl) ⇌ Nc1nccc(-c2cccc(Cl)c2)n1 + hydrogen chloride (Cl): chlorination of the aromatic ring; -29.3; -28.8
Nc1nccc(-c2ccccc2)n1 + nitric acid (O[N+](=O)[O-]) ⇌ Nc1nccc(-c2ccccc2[N+](=O)[O-])n1 + water (O): nitration of the aromatic ring with nitric acid; -25.5; -23.9
Nc1nccc(-c2ccccc2)n1 + chlorine (ClCl) ⇌ Nc1ncc(Cl)c(-c2ccccc2)n1 + hydrogen chloride (Cl): chlorination of the aromatic ring; -24.9; -24.4
Nc1nccc(-c2ccccc2)n1 + nitric acid (O[N+](=O)[O-]) ⇌ Nc1nc(-c2ccccc2)cc([N+](=O)[O-])n1 + water (O): nitration of the aromatic ring with nitric acid; -28.2; -26.8
Nc1nccc(Br)n1 + nitric acid (O[N+](=O)[O-]) ⇌ Nc1ncc([N+](=O)[O-])c(Br)n1 + water (O): nitration of the aromatic ring with nitric acid; -22.0; -21.2
Nc1nccc(Br)n1 + nitric acid (O[N+](=O)[O-]) ⇌ Nc1nc(Br)cc([N+](=O)[O-])n1 + water (O): nitration of the aromatic ring with nitric acid; -26.4; -25.3
Nc1nccc(Br)n1 + hydrogen chloride (Cl) ⇌ Nc1nccc(Cl)n1 + hydrogen bromide (Br): exchange of bromine for chlorine; 0.4; 0.4
Nc1nccc(Br)n1 + chlorine (ClCl) ⇌ Nc1ncc(Cl)c(Br)n1 + hydrogen chloride (Cl): chlorination of the aromatic ring; -25.4; -24.9
Nc1nccc(C(F)(F)F)n1 + nitric acid (O[N+](=O)[O-]) ⇌ Nc1ncc([N+](=O)[O-])c(C(F)(F)F)n1 + water (O): nitration of the aromatic ring with nitric acid; -20.0; -18.6
Nc1nccc(C(F)(F)F)n1 + nitric acid (O[N+](=O)[O-]) ⇌ Nc1nc([N+](=O)[O-])cc(C(F)(F)F)n1 + water (O): nitration of the aromatic ring with nitric acid; -25.9; -24.8
Nc1nccc(C(F)(F)F)n1 + chlorine (ClCl) ⇌ Nc1nc(Cl)cc(C(F)(F)F)n1 + hydrogen chloride (Cl): chlorination of the aromatic ring; -30.5; -30.0
Nc1nccc(Cc2ccccc2)n1 + chlorine (ClCl) ⇌ Nc1nccc(Cc2ccc(Cl)cc2)n1 + hydrogen chloride (Cl): chlorination of the aromatic ring; -29.5; -28.8
Nc1nccc(Cc2ccccc2)n1 + chlorine (ClCl) ⇌ Nc1nccc(Cc2ccccc2Cl)n1 + hydrogen chloride (Cl): chlorination of the aromatic ring; -29.8; -29.0
Nc1nccc(Cc2ccccc2)n1 + nitric acid (O[N+](=O)[O-]) ⇌ Nc1nccc(Cc2ccccc2[N+](=O)[O-])n1 + water (O): nitration of the aromatic ring with nitric acid; -29.4; -27.2
Nc1nccc(Cl)n1 + chlorine (ClCl) ⇌ Nc1nc(Cl)cc(Cl)n1 + hydrogen chloride (Cl): chlorination of the aromatic ring; -30.5; -29.7
Nc1nccc(Cl)n1 + nitric acid (O[N+](=O)[O-]) ⇌ Nc1ncc([N+](=O)[O-])c(Cl)n1 + water (O): nitration of the aromatic ring with nitric acid; -22.0; -21.3
Nc1nccc(Cl)n1 + nitric acid (O[N+](=O)[O-]) ⇌ Nc1nc(Cl)cc([N+](=O)[O-])n1 + water (O): nitration of the aromatic ring with nitric acid; -26.4; -25.3
Nc1nccc(Cl)n1 + chlorine (ClCl) ⇌ Nc1ncc(Cl)c(Cl)n1 + hydrogen chloride (Cl): chlorination of the aromatic ring; -25.3; -24.9
Nc1nccc([N+](=O)[O-])n1 + chlorine (ClCl) ⇌ Nc1nc(Cl)cc([N+](=O)[O-])n1 + hydrogen chloride (Cl): chlorination of the aromatic ring; -29.9; -29.5
Nc1nccc([N+](=O)[O-])n1 + nitric acid (O[N+](=O)[O-]) ⇌ Nc1nc([N+](=O)[O-])cc([N+](=O)[O-])n1 + water (O): nitration of the aromatic ring with nitric acid; -24.8; -23.3
Nc1nccc([N+](=O)[O-])n1 + 3 hydrogen ([H][H]) ⇌ Nc1ccnc(N)n1 + 2 water (O): reduction of the nitro group with hydrogen; -121.4; -117.8
Nc1nccc([N+](=O)[O-])n1 + chlorine (ClCl) ⇌ Nc1ncc(Cl)c([N+](=O)[O-])n1 + hydrogen chloride (Cl): chlorination of the aromatic ring; -22.3; -22.1
O=C(O)c1ccnc(Br)n1 + chlorine (ClCl) ⇌ O=C(O)c1nc(Br)ncc1Cl + hydrogen chloride (Cl): chlorination of the aromatic ring; -22.2; -21.8
O=C(O)c1ccnc(Br)n1 ⇌ Brc1ncccn1 + carbon dioxide (O=C=O): loss of carbon dioxide; -5.6; -16.1
O=C(O)c1ccnc(Br)n1 + hydrogen chloride (Cl) ⇌ O=C(O)c1ccnc(Cl)n1 + hydrogen bromide (Br): exchange of bromine for chlorine; 0.2; 0.2
O=C(O)c1ccnc(CO)n1 + nitric acid (O[N+](=O)[O-]) ⇌ O=C(O)c1nc(CO)ncc1[N+](=O)[O-] + water (O): nitration of the aromatic ring with nitric acid; -17.1; -16.0
O=C(O)c1ccnc(CO)n1 + methylamine (CN) ⇌ CNC(=O)c1ccnc(CO)n1 + water (O): condensation of the acid with methylamine; -11.1; -10.8
O=C(O)c1ccnc(CO)n1 + chlorine (ClCl) ⇌ O=C(O)c1ccnc(C(O)Cl)n1 + hydrogen chloride (Cl): chlorination of a saturated carbon; -31.5; -30.6
O=C(O)c1ccnc(CO)n1 ⇌ OCc1ncccn1 + carbon dioxide (O=C=O): loss of carbon dioxide; -5.3; -16.2